Distorted molecules: calculated positions (Å) and forces (eV/Å, ±0.009); atoms in the order of the SMILES, hydrogens last

# CC(C)C[C@H](O)[C@H](N)O

Energy above the relaxed shape: 1.542 eV

atom  x (Å)   y (Å)   z (Å)   Fx (eV/Å)  Fy (eV/Å)  Fz (eV/Å)
C1    0.969   1.924   0.269   3.530      -0.918     -0.131
C2    0.028   1.313   -0.650  -1.105     -1.723     -0.946
C3    0.011   2.055   -1.967  -2.286     -0.712     -0.733
C4    0.429   -0.158  -0.963  -7.392     -0.466     2.731
C5    0.412   -1.147  0.231   -0.518     5.657      2.323
O6    0.572   -2.365  -0.185  1.082      -4.701     -1.355
C7    -0.868  -1.085  1.102   -1.418     -0.180     -1.199
N8    -0.697  -2.033  2.186   2.587      0.421      -0.925
O9    -1.996  -1.586  0.275   -0.396     4.623      3.336
H10   0.877   2.938   0.417   -0.577     2.378      0.196
H11   1.074   1.486   1.233   -0.394     -0.609     0.853
H12   2.005   1.790   -0.160  -0.750     0.231      0.271
H13   -0.995  1.355   -0.188  0.712      -0.311     -0.637
H14   0.907   2.011   -2.510  1.633      0.107      -0.326
H15   -0.299  3.051   -1.809  0.052      1.392      0.174
H16   -0.737  1.692   -2.722  0.372      -0.202     0.951
H17   -0.431  -0.534  -1.602  0.987      0.277      0.366
H18   1.245   -0.332  -1.466  4.704      -0.222     -2.683
H19   1.205   -0.758  0.921   0.046      -0.567     -0.163
H20   0.583   -2.972  0.578   -0.130     0.396      -0.380
H21   -1.100  -0.055  1.491   -0.101     -0.919     -0.795
H22   -0.033  -1.646  2.851   -0.110     -0.169     0.011
H23   -1.525  -2.203  2.648   -2.149     -0.345     1.045
H24   -1.669  -2.311  -0.137  1.624      -3.436     -1.985

# C=C(OC(C)=O)[C@H]1CO1

Energy above the relaxed shape: 0.332 eV

atom  x (Å)   y (Å)   z (Å)   Fx (eV/Å)  Fy (eV/Å)  Fz (eV/Å)
C1    -0.308  0.624   2.113   0.864      -0.004     -1.913
C2    -0.273  0.580   0.761   1.654      0.069      2.001
O3    1.026   0.588   0.134   -1.653     -0.714     0.138
C4    1.278   -0.559  -0.584  -0.021     0.753      0.383
C5    2.617   -0.418  -1.205  -0.475     -0.014     -2.724
O6    0.525   -1.488  -0.660  0.066      0.108      0.003
C7    -1.434  0.663   -0.115  -0.453     0.157      -0.880
C8    -2.413  -0.432  -0.244  1.824      0.839      3.449
O9    -2.688  0.818   0.546   0.317      -1.064     -1.117
H10   0.623   0.614   2.674   -0.372     -0.043     -0.064
H11   -1.260  0.724   2.566   -0.579     0.024      0.530
H12   2.757   -1.229  -1.946  0.009      0.374      0.626
H13   2.694   0.542   -1.772  -0.158     -0.662     0.648
H14   3.378   -0.436  -0.485  1.026      -0.050     1.060
H15   -1.239  1.304   -0.991  -0.375     -0.208     0.341
H16   -2.930  -0.547  -1.119  -1.373     -0.166     -1.873
H17   -2.226  -1.305  0.410   -0.300     0.600      -0.608

# COC/C=C/C=C/C=C\c1ccc(C#N)cc1

Energy above the relaxed shape: 0.481 eV

atom  x (Å)   y (Å)   z (Å)   Fx (eV/Å)  Fy (eV/Å)  Fz (eV/Å)
C1    3.056   -3.648  2.542   -2.569     -0.817     0.235
O2    3.366   -2.845  3.610   0.466      1.209      1.492
C3    3.191   -1.453  3.376   -0.514     -0.208     -2.606
C4    1.716   -1.054  3.223   1.238      -0.795     1.756
C5    1.204   -0.465  2.155   0.927      -0.166     -1.545
C6    -0.172  -0.134  2.004   -0.158     0.230      0.978
C7    -0.707  0.453   0.935   0.298      0.201      -1.653
C8    -2.100  0.820   0.856   0.705      0.299      -0.383
C9    -2.713  1.327   -0.220  -1.459     0.215      -1.109
C10   -2.239  1.406   -1.623  0.611      1.012      0.096
C11   -1.392  0.452   -2.198  -0.405     0.490      0.562
C12   -0.900  0.620   -3.474  -0.354     0.126      -0.647
C13   -1.296  1.720   -4.245  0.386      -0.271     0.172
C14   -0.797  1.869   -5.590  -0.038     0.153      0.091
N15   -0.376  2.025   -6.660  -0.131     -0.098     0.237
C16   -2.136  2.694   -3.672  1.284      -0.878     -1.420
C17   -2.550  2.567   -2.406  -1.497     -0.950     2.566
H18   3.189   -4.688  2.855   0.171      0.263      -0.162
H19   1.965   -3.526  2.271   0.948      -0.182     0.026
H20   3.637   -3.408  1.701   0.923      0.172      -1.319
H21   3.727   -1.158  2.408   -0.554     -0.364     0.991
H22   3.685   -0.926  4.155   0.197      0.261      0.881
H23   1.107   -1.296  4.109   0.079      0.192      -0.513
H24   1.862   -0.310  1.275   -0.370     0.057      0.586
H25   -0.765  -0.309  2.895   -0.319     -0.058     -0.107
H26   -0.065  0.669   0.038   -0.615     -0.244     1.025
H27   -2.649  0.804   1.767   -0.383     -0.094     0.657
H28   -3.756  1.686   -0.107  0.727      -0.214     0.084
H29   -1.115  -0.414  -1.633  0.031      -0.309     0.135
H30   -0.278  -0.155  -3.880  0.245      -0.013     -0.288
H31   -2.401  3.525   -4.250  -0.389     1.074      -0.721
H32   -3.252  3.303   -1.990  0.519      -0.294     -0.099

# C=C/N=C\C=C\CF

Energy above the relaxed shape: 0.354 eV

atom  x (Å)   y (Å)   z (Å)   Fx (eV/Å)  Fy (eV/Å)  Fz (eV/Å)
C1    -1.525  -0.173  -3.291  -0.025     0.031      0.005
C2    -0.975  -0.138  -2.074  0.012      -0.044     -0.042
N3    -1.195  0.968   -1.248  0.053      -0.033     0.056
C4    -0.647  1.035   -0.089  -0.040     0.157      0.128
C5    0.244   0.087   0.572   -0.539     -1.388     -2.764
C6    0.727   0.251   1.753   -0.887     4.806      4.020
C7    1.605   -0.550  2.574   0.591      -1.083     -0.062
F8    1.905   -1.695  1.862   0.383      -0.538     0.127
H9    -1.369  -1.017  -3.945  0.006      -0.001     0.004
H10   -2.136  0.650   -3.633  0.011      -0.015     0.003
H11   -0.364  -0.967  -1.731  -0.001     0.015      0.012
H12   -0.877  1.928   0.490   0.018      -0.006     0.020
H13   0.546   -0.825  0.080   -0.143     -0.055     -0.344
H14   0.403   1.255   2.312   0.687      -2.033     -1.084
H15   2.545   -0.043  2.801   -0.055     0.093      -0.029
H16   1.142   -0.854  3.515   -0.072     0.093      -0.049

# Cc1ccc(NC(=S)NC(F)F)cc1

Energy above the relaxed shape: 2.887 eV

atom  x (Å)   y (Å)   z (Å)   Fx (eV/Å)  Fy (eV/Å)  Fz (eV/Å)
C1    2.527   -3.029  0.236   -1.673     -3.433     -2.432
C2    1.350   -2.164  0.206   -0.437     -0.180     -3.255
C3    0.525   -2.174  -0.921  -2.883     -1.819     -2.804
C4    -0.713  -1.427  -1.068  4.720      1.459      2.653
C5    -0.752  -0.315  -0.092  -3.509     -3.268     -2.350
N6    -1.982  0.370   -0.125  0.635      4.803      1.177
C7    -2.033  1.902   -0.044  -1.779     -7.613     -1.626
S8    -3.429  2.585   -0.372  -2.196     1.572      0.094
N9    -0.862  2.342   0.038   5.098      5.638      0.130
C10   -0.614  3.874   0.014   1.888      -5.680     -1.256
F11   -0.130  4.201   -1.181  -0.556     0.492      -0.443
F12   0.394   3.963   0.837   1.053      1.307      1.575
C13   0.072   -0.247  0.995   0.996      -2.413     -2.137
C14   1.091   -1.215  1.093   0.354      3.153      4.005
H15   3.338   -2.551  0.606   2.504      1.122      1.492
H16   2.815   -3.450  -0.807  -0.623     0.951      1.577
H17   2.212   -3.928  0.788   0.763      0.204      0.203
H18   0.720   -2.979  -1.744  -0.203     1.509      1.558
H19   -1.309  -1.423  -1.956  -0.319     -0.170     -0.164
H20   -2.871  0.038   -0.421  -0.146     -0.697     -0.409
H21   0.037   1.854   -0.098  -1.175     -0.181     0.232
H22   -1.505  4.286   0.278   -2.154     1.950      0.671
H23   -0.186  0.465   1.675   -0.055     1.548      2.182
H24   1.719   -1.115  2.004   -0.303     -0.258     -0.674

# CC[C@H]1C[C@@H]1F

Energy above the relaxed shape: 1.399 eV

atom  x (Å)   y (Å)   z (Å)   Fx (eV/Å)  Fy (eV/Å)  Fz (eV/Å)
C1    0.147   1.497   1.327   2.378      -2.754     -1.462
C2    -0.434  0.916   -0.004  -3.051     -3.433     7.233
C3    0.366   -0.170  -0.498  2.471      1.693      -3.046
C4    0.270   -1.552  -0.054  2.774      -2.266     2.089
C5    -0.225  -1.219  -1.363  -2.411     -0.037     -2.189
F6    0.466   -1.671  -2.482  -0.200     0.214      0.789
H7    0.266   0.684   2.087   0.397      0.389      -0.836
H8    1.135   1.962   1.091   -0.796     -0.144     0.612
H9    -0.521  2.102   1.790   -1.786     2.480      1.002
H10   -1.522  0.464   0.415   2.438      0.747      -1.221
H11   -0.759  1.667   -0.541  -0.906     3.521      -3.629
H12   1.368   0.223   -0.840  -0.922     -0.897     0.317
H13   -0.375  -1.696  0.802   -0.136     -0.543     -0.200
H14   1.283   -2.120  -0.053  -2.049     0.926      0.181
H15   -1.348  -1.221  -1.576  1.796      0.104      0.362

# NCCO/C=C\OC(F)(F)F

Energy above the relaxed shape: 3.914 eV

atom  x (Å)   y (Å)   z (Å)   Fx (eV/Å)  Fy (eV/Å)  Fz (eV/Å)
N1    0.936   -1.271  2.038   2.708      10.116     9.138
C2    0.710   -1.998  1.073   -4.451     -10.107    -8.460
C3    -0.870  -1.850  0.578   6.332      -2.245     8.230
O4    -0.988  -0.675  0.226   -2.284     9.768      -2.837
C5    -0.684  -0.301  -1.028  1.112      2.578      1.587
C6    -0.219  0.929   -1.316  -0.140     0.894      -2.456
O7    -0.108  1.948   -0.362  -1.255     0.028      -1.102
C8    -0.156  3.247   -0.870  0.079      -2.357     -0.935
F9    0.891   3.400   -1.641  0.881      0.430      -1.301
F10   -0.027  3.991   0.136   -0.202     2.076      2.324
F11   -1.234  3.636   -1.590  0.492      -0.997     0.699
H12   0.885   -0.225  1.801   -0.375     -1.860     0.471
H13   1.894   -1.338  2.322   0.466      -0.098     0.680
H14   0.865   -3.111  1.376   -0.418     1.342      -0.539
H15   1.335   -1.899  0.204   0.303      0.226      -1.212
H16   -0.972  -2.511  -0.046  -1.361     -6.863     -7.265
H17   -1.467  -2.091  1.385   -1.255     -0.248     1.976
H18   -0.626  -1.009  -1.762  -0.164     -1.896     -1.733
H19   0.006   1.234   -2.442  -0.469     -0.790     2.734

# O=C(/C=C(\O)CF)Cc1ccncc1

Energy above the relaxed shape: 0.338 eV

atom  x (Å)   y (Å)   z (Å)   Fx (eV/Å)  Fy (eV/Å)  Fz (eV/Å)
O1    2.109   1.053   -0.559  0.485      0.105      -0.197
C2    1.068   0.975   0.093   -0.706     0.375      -0.818
C3    0.965   0.165   1.254   -2.866     -0.259     1.843
C4    2.018   -0.506  1.738   0.790      -0.378     0.500
O5    3.222   -0.461  1.169   -0.243     -0.622     0.750
C6    1.985   -1.334  3.007   0.501      -0.434     -0.738
F7    0.742   -1.297  3.588   0.101      -0.135     -0.092
C8    -0.182  1.694   -0.421  0.757      0.880      0.755
C9    -1.089  0.738   -1.103  0.238      0.097      -0.786
C10   -0.726  0.145   -2.322  0.576      0.682      0.062
C11   -1.613  -0.702  -2.939  1.338      -0.272     -0.559
N12   -2.755  -1.031  -2.402  -2.192     -1.150     0.165
C13   -3.143  -0.517  -1.238  1.341      1.276      -0.361
C14   -2.323  0.438   -0.582  -1.428     -1.372     0.287
H15   -0.029  0.085   1.840   1.868      0.199      -1.229
H16   3.089   0.086   0.372   0.145      0.407      -0.569
H17   2.281   -2.388  2.766   -0.404     0.858      0.252
H18   2.712   -0.917  3.700   0.032      -0.028     0.086
H19   0.178   2.501   -1.074  -0.167     -0.388     -0.037
H20   -0.702  2.185   0.417   0.131      -0.304     -0.176
H21   0.217   0.374   -2.823  -0.191     0.013      0.374
H22   -1.315  -1.190  -3.881  -0.405     0.296      0.433
H23   -4.127  -0.778  -0.874  0.091      -0.108     0.076
H24   -2.680  0.822   0.365   0.209      0.264      -0.022